Computed geometry and vibrations (isolated molecules, Å, at the energy minimum)

CC(=O)Nc1ccc([N+](=O)[O-])c(C(=O)[C@@]2(P(C)C)OCCCS2)n1, C14H18N3O5PS

42
C14H18N3O5PS
C 5.375 1.880 -0.784
C 4.695 1.133 0.334
O 5.173 1.012 1.440
N 3.461 0.623 -0.016
C 2.566 -0.086 0.771
C 2.797 -0.442 2.103
C 1.806 -1.161 2.744
C 0.647 -1.485 2.055
N -0.396 -2.220 2.756
O -1.508 -2.250 2.245
O -0.102 -2.750 3.815
C 0.492 -1.085 0.731
C -0.634 -1.499 -0.195
O -0.731 -2.657 -0.511
C -1.517 -0.404 -0.808
P -0.520 0.485 -2.193
C 0.058 2.045 -1.402
C -1.945 1.217 -3.088
O -2.561 -0.986 -1.531
C -3.554 -1.671 -0.761
C -4.361 -0.703 0.078
C -3.500 -0.068 1.156
S -2.071 0.803 0.447
N 1.448 -0.402 0.113
H 4.927 2.869 -0.879
H 5.269 1.364 -1.737
H 6.425 1.991 -0.538
H 3.141 0.750 -0.963
H 3.712 -0.161 2.594
H 1.914 -1.473 3.771
H -0.763 2.646 -1.014
H 0.559 2.612 -2.189
H 0.774 1.849 -0.609
H -2.468 0.453 -3.654
H -2.639 1.709 -2.407
H -1.536 1.954 -3.781
H -3.086 -2.434 -0.136
H -4.177 -2.165 -1.502
H -4.792 0.064 -0.567
H -5.179 -1.249 0.553
H -3.157 -0.815 1.866
H -4.042 0.707 1.697

Vibrational wavenumbers, cm⁻¹: 8, 28, 34, 37, 58, 60, 86, 96, 112, 120, 136, 140, 153, 169, 179, 200, 209, 214, 235, 254, 268, 286, 294, 303, 306, 333, 339, 375, 384, 395, 411, 436, 463, 478, 532, 557, 575, 596, 645, 652, 667, 683, 690, 705, 717, 737, 740, 800, 834, 836, 844, 860, 862, 875, 880, 882, 907, 931, 959, 970, 990, 1001, 1012, 1021, 1042, 1061, 1072, 1082, 1110, 1140, 1179, 1217, 1234, 1244, 1245, 1306, 1314, 1315, 1323, 1325, 1343, 1384, 1388, 1395, 1409, 1411, 1459, 1469, 1473, 1474, 1478, 1483, 1485, 1489, 1495, 1516, 1554, 1586, 1624, 1651, 1764, 1778, 3032, 3034, 3039, 3054, 3058, 3074, 3092, 3113, 3114, 3126, 3128, 3142, 3157, 3159, 3177, 3227, 3264, 3605
Zero-point energy: 200.8 kcal/mol
Entropy at 298.15 K (vibrations below 60 cm^-1 counted as 60): 696.2 J/(mol K)
Rotational constants (GHz): 0.305, 0.168, 0.122

CC(=O)Nc1ccc([Si](C)(C)C)cc1Oc1nsc2c1CCCC2, C18H24N2O2SSi

48
C18H24N2O2SSi
C 4.523 -0.924 3.717
C 3.018 -0.810 3.676
O 2.313 -1.145 4.607
N 2.539 -0.271 2.510
C 1.216 0.045 2.184
C 0.111 -0.175 3.001
C -1.161 0.170 2.548
C -1.375 0.756 1.300
Si -3.075 1.208 0.662
C -3.255 3.067 0.621
C -4.375 0.458 1.771
C -3.243 0.532 -1.075
C -0.250 0.991 0.496
C 1.009 0.622 0.923
O 2.150 0.795 0.157
C 1.960 0.908 -1.193
N 2.301 2.025 -1.777
S 2.026 1.862 -3.397
C 1.424 0.262 -3.305
C 1.451 -0.149 -2.001
C 1.027 -1.520 -1.565
C 0.215 -2.194 -2.670
C 0.892 -2.040 -4.030
C 0.949 -0.572 -4.454
H 4.936 0.007 4.103
H 4.953 -1.110 2.734
H 4.791 -1.727 4.395
H 3.212 -0.022 1.806
H 0.257 -0.624 3.969
H -2.003 -0.032 3.199
H -2.474 3.521 0.010
H -3.175 3.486 1.624
H -4.220 3.362 0.206
H -5.373 0.680 1.390
H -4.272 -0.626 1.827
H -4.315 0.856 2.785
H -3.161 -0.556 -1.080
H -2.466 0.930 -1.729
H -4.209 0.801 -1.507
H -0.352 1.450 -0.480
H 0.445 -1.462 -0.644
H 1.915 -2.117 -1.337
H -0.779 -1.740 -2.712
H 0.076 -3.248 -2.433
H 1.908 -2.439 -3.973
H 0.361 -2.616 -4.788
H 1.601 -0.442 -5.318
H -0.047 -0.234 -4.755

Vibrational wavenumbers, cm⁻¹: 11, 14, 25, 32, 40, 45, 58, 81, 91, 105, 114, 142, 155, 165, 171, 174, 184, 189, 192, 224, 228, 260, 272, 290, 298, 303, 338, 365, 381, 414, 434, 452, 469, 490, 521, 563, 566, 585, 602, 604, 635, 645, 660, 670, 676, 701, 702, 704, 738, 766, 769, 773, 831, 832, 837, 852, 855, 863, 865, 866, 879, 888, 921, 934, 975, 977, 986, 1019, 1055, 1058, 1073, 1096, 1108, 1126, 1148, 1162, 1206, 1218, 1228, 1264, 1274, 1278, 1285, 1287, 1294, 1298, 1303, 1351, 1358, 1372, 1376, 1390, 1405, 1424, 1450, 1457, 1458, 1460, 1463, 1469, 1470, 1477, 1477, 1482, 1489, 1496, 1497, 1504, 1518, 1564, 1611, 1631, 1650, 1762, 3021, 3023, 3025, 3028, 3029, 3033, 3037, 3054, 3082, 3084, 3092, 3095, 3102, 3108, 3108, 3110, 3112, 3114, 3128, 3166, 3168, 3177, 3252, 3625
Zero-point energy: 244.5 kcal/mol
Entropy at 298.15 K (vibrations below 60 cm^-1 counted as 60): 723.2 J/(mol K)
Rotational constants (GHz): 0.201, 0.169, 0.113

CC(=O)Nc1ccc2c(C(N)=O)nccc2c1, C12H11N3O2

28
C12H11N3O2
C -4.825 -1.971 0.427
C -3.562 -1.225 0.784
O -3.390 -0.737 1.882
N -2.631 -1.174 -0.225
C -1.348 -0.613 -0.192
C -0.584 -0.736 -1.382
C 0.682 -0.234 -1.477
C 1.270 0.432 -0.366
C 2.582 0.987 -0.350
C 3.508 0.933 -1.550
N 4.731 1.443 -1.306
O 3.184 0.471 -2.633
N 3.097 1.592 0.705
C 2.350 1.702 1.827
C 1.078 1.211 1.928
C 0.499 0.553 0.820
C -0.813 0.027 0.899
H -4.787 -2.955 0.890
H -4.966 -2.092 -0.645
H -5.670 -1.434 0.847
H -2.886 -1.616 -1.090
H -1.020 -1.242 -2.235
H 1.250 -0.334 -2.386
H 5.382 1.493 -2.066
H 4.914 1.864 -0.413
H 2.822 2.208 2.657
H 0.515 1.319 2.844
H -1.380 0.129 1.808

Vibrational wavenumbers, cm⁻¹: 22, 24, 38, 60, 100, 117, 153, 198, 221, 291, 299, 306, 333, 384, 399, 411, 480, 506, 526, 532, 556, 563, 618, 620, 635, 657, 678, 718, 768, 769, 808, 843, 857, 869, 918, 966, 973, 986, 1007, 1018, 1033, 1057, 1096, 1109, 1184, 1188, 1207, 1267, 1270, 1284, 1338, 1365, 1403, 1409, 1413, 1447, 1478, 1498, 1503, 1517, 1573, 1586, 1609, 1635, 1675, 1752, 1766, 3057, 3135, 3160, 3166, 3185, 3202, 3247, 3253, 3595, 3642, 3746
Zero-point energy: 136.2 kcal/mol
Entropy at 298.15 K (vibrations below 60 cm^-1 counted as 60): 514.9 J/(mol K)
Rotational constants (GHz): 1.239, 0.238, 0.200

CC(=O)Nc1ccc2c(OC(F)(F)F)[nH]nc2c1, C10H8F3N3O2

26
C10H8F3N3O2
C 3.006 -1.685 3.639
C 1.838 -1.714 2.681
O 1.170 -2.709 2.495
N 1.631 -0.525 2.029
C 0.681 -0.226 1.038
C 0.749 1.115 0.527
C -0.097 1.569 -0.439
C -1.068 0.664 -0.933
C -2.087 0.702 -1.867
O -2.589 1.713 -2.645
C -1.899 1.972 -3.788
F -1.855 0.913 -4.589
F -0.648 2.343 -3.543
F -2.522 2.952 -4.407
N -2.672 -0.507 -1.867
N -2.127 -1.376 -0.999
C -1.140 -0.666 -0.425
C -0.248 -1.124 0.579
H 3.099 -0.728 4.149
H 3.926 -1.871 3.085
H 2.875 -2.477 4.367
H 2.252 0.226 2.272
H 1.503 1.780 0.930
H -0.027 2.579 -0.813
H -3.450 -0.792 -2.436
H -0.303 -2.128 0.961

Vibrational wavenumbers, cm⁻¹: 23, 26, 33, 53, 60, 84, 128, 154, 204, 213, 297, 301, 346, 370, 421, 435, 443, 506, 508, 519, 554, 590, 602, 617, 637, 642, 657, 661, 707, 766, 774, 790, 806, 871, 903, 924, 959, 959, 970, 1021, 1058, 1109, 1150, 1192, 1220, 1234, 1244, 1270, 1274, 1297, 1312, 1335, 1403, 1422, 1443, 1477, 1493, 1497, 1533, 1556, 1587, 1622, 1696, 1767, 3052, 3125, 3168, 3171, 3211, 3262, 3644, 3658
Zero-point energy: 114.4 kcal/mol
Entropy at 298.15 K (vibrations below 60 cm^-1 counted as 60): 532.7 J/(mol K)
Rotational constants (GHz): 1.259, 0.179, 0.164